**Electron affinities of radicals, computed (isolated molecules, 298.15 K, machine-learned potential, ±2 kJ/mol)**

radical: anion; electron affinity (kJ/mol)
- COc1ccc([C](C)C#N)cc1: COc1ccc([C-](C)C#N)cc1; 158.7
- [C]#CC(C)CCN: [C-]#CC(C)CCN; 298.7
- C#CC(C)CC[NH]: C#CC(C)CC[NH-]; 94.4
- [NH]C=COCCCO: [NH-]C=COCCCO; 122.9
- NC=COCCC[O]: NC=COCCC[O-]; 196.7
- C=CCO[C](C#N)C=C: C=CCO[C-](C#N)C=C; 150.9
- [CH2]C(=O)Oc1coc(CN)n1: [CH2-]C(=O)Oc1coc(CN)n1; 218.3
- CC(=O)Oc1coc(C[NH])n1: CC(=O)Oc1coc(C[NH-])n1; 117.2
- [CH2]C(=O)Nc1nc([N+](=O)[O-])cs1: [CH2-]C(=O)Nc1nc([N+](=O)[O-])cs1; 265.6
- CC(=O)[N]c1nc([N+](=O)[O-])cs1: CC(=O)[N-]c1nc([N+](=O)[O-])cs1; 360.0
- [O]c1ccco1: [O-]c1ccco1; 169.6